## Bond dissociation enthalpies, computed (gas phase, 298.15 K, some bonds left out, from a machine-learned potential, ±0.5 kcal/mol)

### Cc1cnns1

| bond | radicals formed | bond dissociation enthalpy (kcal/mol) |
| --- | --- | --- |
| C-H | Cc1[c]nns1 + [H] | 116.5 |
| C-C | [CH3] + [c]1cnns1 | 109.9 |
| C-H | [CH2]c1cnns1 + [H] | 89.5 |

### C=CC(CC(N)=O)=NC

| bond | radicals formed | bond dissociation enthalpy (kcal/mol) |
| --- | --- | --- |
| N-H | C=CC(CC([NH])=O)=NC + [H] | 113.7 |
| C-H | [CH]=CC(CC(N)=O)=NC + [H] | 111.0 |
| C-H | C=[C]C(CC(N)=O)=NC + [H] | 102.0 |
| C-N | C=CC(C[C]=O)=NC + [NH2] | 100.7 |
| C-C | [CH]=C + CN=[C]CC(N)=O | 99.2 |
| C-H | C=CC([CH]C(N)=O)=NC + [H] | 87.7 |
| C-C | C=C[C]=NC + [CH2]C(N)=O | 83.3 |
| C-H | [CH2]N=C(C=C)CC(N)=O + [H] | 82.3 |
| C-C | [CH2]C(C=C)=NC + N[C]=O | 79.0 |
| C-N | C=CC(=[N])CC(N)=O + [CH3] | 73.6 |

### CN(C)C1CCCC(Cl)C1

| bond | radicals formed | bond dissociation enthalpy (kcal/mol) |
| --- | --- | --- |
| C-H | CN(C)C1[CH]C(Cl)CCC1 + [H] | 99.4 |
| C-H | CN(C)C1[CH]CCC(Cl)C1 + [H] | 99.2 |
| C-H | CN(C)C1C[CH]CC(Cl)C1 + [H] | 99.2 |
| C-H | CN(C)C1CC[CH]C(Cl)C1 + [H] | 98.6 |
| C-H | CN(C)C1CCC[C](Cl)C1 + [H] | 96.8 |
| C-H | CN(C)[C]1CCCC(Cl)C1 + [H] | 92.1 |
| C-H | [CH2]N(C)C1CCCC(Cl)C1 + [H] | 91.7 |
| C-Cl | CN(C)C1C[CH]CCC1 + [Cl] | 86.4 |
| C-N | C[N]C + ClC1C[CH]CCC1 | 77.6 |

### CCC1COC(ON=O)C1

| bond | radicals formed | bond dissociation enthalpy (kcal/mol) |
| --- | --- | --- |
| C-H | [CH2]CC1COC(ON=O)C1 + [H] | 101.4 |
| C-H | CCC1[CH]C(ON=O)OC1 + [H] | 99.5 |
| C-H | C[CH]C1COC(ON=O)C1 + [H] | 98.8 |
| C-H | CC[C]1COC(ON=O)C1 + [H] | 97.1 |
| C-H | CCC1[CH]OC(ON=O)C1 + [H] | 95.4 |
| C-C | [CH3] + [CH2]C1COC(ON=O)C1 | 89.5 |
| C-C | [CH2]C + O=NOC1C[CH]CO1 | 87.4 |
| C-O | CCC1C[CH]OC1 + [O]N=O | 62.5 |
| N-O | CCC1COC([O])C1 + [N]=O | 40.4 |

### O=C1NCC1c1ccncc1

| bond | radicals formed | bond dissociation enthalpy (kcal/mol) |
| --- | --- | --- |
| C-H | O=C1NCC1c1[c]cncc1 + [H] | 112.7 |
| N-H | O=C1[N]CC1c1ccncc1 + [H] | 108.7 |
| C-H | O=C1NCC1c1c[c]ncc1 + [H] | 107.2 |
| C-C | O=C1[CH]CN1 + [c]1ccncc1 | 103.0 |
| C-H | O=C1N[CH]C1c1ccncc1 + [H] | 98.1 |
| C-H | O=C1NC[C]1c1ccncc1 + [H] | 87.9 |

### Cc1cccc2ccc(CO)cc12

| bond | radicals formed | bond dissociation enthalpy (kcal/mol) |
| --- | --- | --- |
| C-H | Cc1cc[c]c2ccc(CO)cc12 + [H] | 113.3 |
| C-H | Cc1cccc2c[c]c(CO)cc12 + [H] | 113.3 |
| C-H | Cc1cccc2[c]cc(CO)cc12 + [H] | 112.8 |
| C-H | Cc1c[c]cc2ccc(CO)cc12 + [H] | 112.7 |
| C-H | Cc1[c]ccc2ccc(CO)cc12 + [H] | 112.6 |
| C-H | Cc1cccc2ccc(CO)[c]c12 + [H] | 112.2 |
| O-H | Cc1cccc2ccc(C[O])cc12 + [H] | 105.0 |
| C-C | [CH3] + OCc1ccc2ccc[c]c2c1 | 103.6 |
| C-C | Cc1cccc2cc[c]cc12 + [CH2]O | 99.6 |
| C-H | [CH2]c1cccc2ccc(CO)cc12 + [H] | 88.9 |
| C-H | Cc1cccc2ccc([CH]O)cc12 + [H] | 82.3 |
| C-O | [CH2]c1ccc2cccc(C)c2c1 + [OH] | 80.6 |

### N#CN1CCC(Br)CC1=O

| bond | radicals formed | bond dissociation enthalpy (kcal/mol) |
| --- | --- | --- |
| C-N | [C]#N + O=C1CC(Br)CC[N]1 | 115.0 |
| C-H | N#CN1CC[C](Br)CC1=O + [H] | 98.0 |
| C-H | N#CN1C[CH]C(Br)CC1=O + [H] | 97.7 |
| C-H | N#CN1[CH]CC(Br)CC1=O + [H] | 95.0 |
| C-H | N#CN1CCC(Br)[CH]C1=O + [H] | 92.1 |
| C-Br | N#CN1CC[CH]CC1=O + [Br] | 69.4 |

### O=[N+]([O-])C(Br)Cc1ccc(C(F)(F)F)cc1

| bond | radicals formed | bond dissociation enthalpy (kcal/mol) |
| --- | --- | --- |
| C-F | O=[N+]([O-])C(Br)Cc1ccc([C](F)F)cc1 + [F] | 118.7 |
| C-H | O=[N+]([O-])C(Br)Cc1c[c]c(C(F)(F)F)cc1 + [H] | 114.4 |
| C-H | O=[N+]([O-])C(Br)Cc1[c]cc(C(F)(F)F)cc1 + [H] | 113.2 |
| C-C | O=[N+]([O-])C(Br)Cc1cc[c]cc1 + F[C](F)F | 110.2 |
| C-C | [CH2]C(Br)[N+](=O)[O-] + FC(F)(F)c1cc[c]cc1 | 102.5 |
| C-H | O=[N+]([O-])[C](Br)Cc1ccc(C(F)(F)F)cc1 + [H] | 94.5 |
| C-H | O=[N+]([O-])C(Br)[CH]c1ccc(C(F)(F)F)cc1 + [H] | 89.2 |
| C-C | O=[N+]([O-])[CH]Br + [CH2]c1ccc(C(F)(F)F)cc1 | 75.7 |
| C-Br | O=[N+]([O-])[CH]Cc1ccc(C(F)(F)F)cc1 + [Br] | 63.1 |
| C-N | O=[N+][O-] + FC(F)(F)c1ccc(C[CH]Br)cc1 | 55.6 |